**Geometry and vibrations of CC/C=C\CC1CCC1, C9H16, calculated (isolated molecules, Å, at the energy minimum)**

Vibrational wavenumbers, cm⁻¹: 33, 60, 71, 129, 165, 230, 253, 313, 361, 399, 512, 565, 634, 724, 776, 791, 808, 879, 892, 912, 938, 965, 986, 997, 1004, 1044, 1062, 1097, 1100, 1129, 1185, 1198, 1223, 1255, 1260, 1266, 1274, 1281, 1291, 1305, 1324, 1344, 1390, 1411, 1444, 1481, 1486, 1490, 1499, 1506, 1514, 1518, 1712, 3025, 3032, 3035, 3038, 3048, 3053, 3068, 3078, 3093, 3112, 3114, 3115, 3117, 3125, 3131, 3148
Zero-point energy: 144.1 kcal/mol
Entropy at 298.15 K (vibrations below 60 cm^-1 counted as 60): 417.2 J/(mol K)
Rotational constants (GHz): 2.726, 0.874, 0.734

25
C9H16
C 1.0258 -1.2856 2.6312
C -0.0898 -0.2496 2.5079
C 0.4242 1.0487 1.9659
C 0.0640 1.6582 0.8323
C -0.9349 1.1811 -0.1778
C -0.2543 0.6956 -1.4453
C -1.1133 0.0637 -2.5640
C 0.0299 -0.9458 -2.8058
C 0.5496 -0.6233 -1.3874
H 0.6578 -2.2097 3.0753
H 1.8347 -0.9096 3.2578
H 1.4445 -1.5179 1.6525
H -0.8891 -0.6432 1.8816
H -0.5221 -0.0751 3.4964
H 1.1921 1.5248 2.5684
H 0.5676 2.5866 0.5818
H -1.5467 0.3717 0.2231
H -1.6165 1.9995 -0.4271
H 0.3720 1.4875 -1.8637
H -1.4265 0.6972 -3.3911
H -1.9894 -0.4288 -2.1395
H 0.7187 -0.5853 -3.5680
H -0.2383 -1.9758 -3.0285
H 0.1158 -1.2982 -0.6471
H 1.6241 -0.5665 -1.2288